Reaction enthalpies from bond strengths, calculated (isolated molecules, 298.15 K, bond dissociation enthalpies in kcal/mol, ±0.6 kcal/mol)

CCc1cc2cccc(Br)c2[nH]1 + CCl -> CBr + CCc1cc2cccc(Cl)c2[nH]1: ΔH -0.9 kcal/mol
  broken: Br-C in CCc1cc2cccc(Br)c2[nH]1 84.5, C-Cl in CCl 83.6
  formed: Br-C in CBr 70.2, C-Cl in CCc1cc2cccc(Cl)c2[nH]1 98.8